Relaxed molecules, computed positions (Å). Atoms in the order of the SMILES, hydrogens last

# O=C(CF)SCF

11
O=C(CF)SCF
O 0.410 -1.179 -0.812
C 0.580 -0.144 -0.224
C 1.925 0.550 -0.248
F 1.921 1.686 0.525
S -0.661 0.702 0.730
C -2.013 -0.426 0.401
F -2.674 -0.091 -0.757
H 2.677 -0.139 0.133
H 2.157 0.818 -1.277
H -1.618 -1.433 0.297
H -2.707 -0.344 1.234

Double bond: O1=C2

# C=C(CO/C=C/c1cccs1)c1cccs1

28
C=C(CO/C=C/c1cccs1)c1cccs1
C -0.677 -3.720 -0.217
C 0.126 -2.656 -0.079
C -0.471 -1.297 0.132
O -0.181 -0.491 -1.003
C -0.589 0.795 -0.937
C -1.234 1.395 0.075
C -1.632 2.793 0.060
C -2.245 3.474 1.081
C -2.507 4.837 0.772
C -2.092 5.173 -0.482
S -1.382 3.838 -1.293
C 1.585 -2.736 -0.083
C 2.478 -1.696 -0.002
C 3.834 -2.120 -0.019
C 3.950 -3.477 -0.114
S 2.421 -4.243 -0.179
H -0.283 -4.718 -0.352
H -1.751 -3.607 -0.200
H -1.553 -1.376 0.259
H -0.046 -0.827 1.025
H -0.322 1.325 -1.841
H -1.495 0.851 0.971
H -2.493 3.007 2.023
H -2.980 5.532 1.448
H -2.162 6.127 -0.977
H 2.172 -0.662 0.041
H 4.678 -1.452 0.032
H 4.850 -4.067 -0.147

Double bonds: C1=C2, C5=C6
Aromatic bonds: C7:C8, C7:S11, C8:C9, C9:C10, C10:S11, C12:C13, C12:S16, C13:C14, C14:C15, C15:S16

# CC(=O)C/C=C\[C@H](O)c1ccc(C)cc1

31
CC(=O)C/C=C\[C@H](O)c1ccc(C)cc1
C -0.370 4.930 -1.554
C -0.233 3.437 -1.671
O 0.759 2.926 -2.145
C -1.394 2.617 -1.125
C -1.524 1.243 -1.714
C -0.715 0.212 -1.460
C 0.477 0.243 -0.544
O 1.666 0.308 -1.312
C 0.520 -0.985 0.332
C 1.556 -1.907 0.250
C 1.550 -3.042 1.057
C 0.521 -3.280 1.964
C 0.536 -4.490 2.855
C -0.516 -2.348 2.040
C -0.518 -1.217 1.235
H -0.703 5.203 -0.552
H 0.575 5.411 -1.783
H -1.134 5.272 -2.252
H -2.314 3.188 -1.262
H -1.230 2.578 -0.044
H -2.317 1.108 -2.440
H -0.875 -0.725 -1.979
H 0.415 1.122 0.108
H 1.583 1.110 -1.841
H 2.361 -1.733 -0.449
H 2.362 -3.754 0.977
H 1.022 -4.266 3.806
H -0.475 -4.830 3.073
H 1.080 -5.310 2.392
H -1.330 -2.514 2.733
H -1.337 -0.512 1.301

Double bonds: C2=O3, C5=C6
Aromatic bonds: C9:C10, C9:C15, C10:C11, C11:C12, C12:C14, C14:C15